# Bond lengths and angles, calculated (gas phase, atoms numbered as in the SMILES, hydrogens last)

## CC(=O)NCCC(F)F

{"bond": "C1-C2", "length_angstrom": 1.507}
{"bond": "C2=O3", "length_angstrom": 1.220}
{"bond": "C2-N4", "length_angstrom": 1.359}
{"bond": "N4-C5", "length_angstrom": 1.448}
{"bond": "C5-C6", "length_angstrom": 1.526}
{"bond": "C6-C7", "length_angstrom": 1.503}
{"bond": "C7-F8", "length_angstrom": 1.366}
{"bond": "C7-F9", "length_angstrom": 1.363}

{"angle": "C1-C2-O3", "value_degrees": 122.3}
{"angle": "C1-C2-N4", "value_degrees": 115.8}
{"angle": "O3-C2-N4", "value_degrees": 121.9}
{"angle": "C2-N4-C5", "value_degrees": 120.1}
{"angle": "N4-C5-C6", "value_degrees": 113.5}
{"angle": "C5-C6-C7", "value_degrees": 113.7}
{"angle": "C6-C7-F8", "value_degrees": 111.2}
{"angle": "C6-C7-F9", "value_degrees": 110.2}
{"angle": "F8-C7-F9", "value_degrees": 106.2}

## COC(C[S@@](C)=O)(OC)c1ccc(F)cc1

{"bond": "C1-O2", "length_angstrom": 1.422}
{"bond": "O2-C3", "length_angstrom": 1.412}
{"bond": "C3-C4", "length_angstrom": 1.532}
{"bond": "C4-S5", "length_angstrom": 1.813}
{"bond": "S5-C6", "length_angstrom": 1.798}
{"bond": "S5=O7", "length_angstrom": 1.484}
{"bond": "C3-O8", "length_angstrom": 1.396}
{"bond": "O8-C9", "length_angstrom": 1.426}
{"bond": "C3-C10", "length_angstrom": 1.521}
{"bond": "C10:C11", "length_angstrom": 1.391}
{"bond": "C11:C12", "length_angstrom": 1.392}
{"bond": "C12:C13", "length_angstrom": 1.381}
{"bond": "C13-F14", "length_angstrom": 1.343}
{"bond": "C13:C15", "length_angstrom": 1.384}
{"bond": "C15:C16", "length_angstrom": 1.389}
{"bond": "C16:C10", "length_angstrom": 1.395}

{"angle": "C1-O2-C3", "value_degrees": 114.1}
{"angle": "O2-C3-C4", "value_degrees": 103.0}
{"angle": "O2-C3-O8", "value_degrees": 112.0}
{"angle": "O2-C3-C10", "value_degrees": 111.4}
{"angle": "C4-C3-O8", "value_degrees": 113.3}
{"angle": "C4-C3-C10", "value_degrees": 110.6}
{"angle": "O8-C3-C10", "value_degrees": 106.6}
{"angle": "C3-C4-S5", "value_degrees": 112.7}
{"angle": "C4-S5-C6", "value_degrees": 94.8}
{"angle": "C4-S5-O7", "value_degrees": 107.3}
{"angle": "C6-S5-O7", "value_degrees": 105.9}
{"angle": "C3-O8-C9", "value_degrees": 115.6}
{"angle": "C3-C10-C11", "value_degrees": 121.7}
{"angle": "C3-C10-C16", "value_degrees": 118.9}

## OCc1ccncc1O

{"bond": "O1-C2", "length_angstrom": 1.430}
{"bond": "C2-C3", "length_angstrom": 1.501}
{"bond": "C3:C4", "length_angstrom": 1.391}
{"bond": "C4:C5", "length_angstrom": 1.387}
{"bond": "C5:N6", "length_angstrom": 1.336}
{"bond": "N6:C7", "length_angstrom": 1.331}
{"bond": "C7:C8", "length_angstrom": 1.394}
{"bond": "C8-O9", "length_angstrom": 1.356}
{"bond": "C8:C3", "length_angstrom": 1.395}

{"angle": "O1-C2-C3", "value_degrees": 112.4}
{"angle": "C2-C3-C4", "value_degrees": 122.1}
{"angle": "C2-C3-C8", "value_degrees": 120.5}
{"angle": "C4-C3-C8", "value_degrees": 117.3}
{"angle": "C3-C4-C5", "value_degrees": 119.7}
{"angle": "C4-C5-N6", "value_degrees": 123.0}
{"angle": "C5-N6-C7", "value_degrees": 117.6}
{"angle": "N6-C7-C8", "value_degrees": 123.5}
{"angle": "C7-C8-O9", "value_degrees": 118.3}
{"angle": "C7-C8-C3", "value_degrees": 118.9}
{"angle": "O9-C8-C3", "value_degrees": 122.8}